Torsional profiles, calculated (isolated molecules, the rest relaxed at each angle, atoms numbered as in the SMILES, hydrogens last, ±0.1 kcal/mol)

CC(C)[C@@H]1CCC(=O)N1

C1-C2-C4-C5 angle (degrees): relative energy (kcal/mol)
-165: 1.1
-150: 3.3
-135: 5.2
-120: 5.4
-105: 4.0
-90: 2.2
-75: 1.0
-60: 0.9
-45: 2.0
-30: 4.3
-15: 6.6
0: 6.9
15: 5.3
30: 3.2
45: 1.6
60: 1.1
75: 1.4
90: 2.8
105: 4.4
120: 4.7
135: 3.6
150: 1.8
165: 0.3
180: 0.0

CC=C=CC=O

C3-C4-C5-O6 angle (degrees): relative energy (kcal/mol)
-165: 0.4
-150: 1.4
-135: 3.2
-120: 5.4
-105: 7.5
-90: 8.4
-75: 7.7
-60: 6.3
-45: 4.8
-30: 3.7
-15: 3.1
0: 2.9
15: 3.1
30: 3.7
45: 4.8
60: 6.3
75: 7.7
90: 8.4
105: 7.5
120: 5.4
135: 3.2
150: 1.4
165: 0.4
180: 0.0

CS(=O)(=O)c1cc[nH]n1

C1-S2-C5-C6 angle (degrees): relative energy (kcal/mol)
-165: 0.4
-150: 0.2
-135: 0.0
-120: 0.0
-105: 0.2
-90: 0.7
-75: 1.5
-60: 2.5
-45: 3.4
-30: 4.0
-15: 4.3
0: 4.4
15: 4.3
30: 4.0
45: 3.4
60: 2.5
75: 1.5
90: 0.7
105: 0.2
120: 0.0
135: 0.0
150: 0.2
165: 0.4
180: 0.6

C[S@@](=O)CP

C1-S2-C4-P5 angle (degrees): relative energy (kcal/mol)
-165: 0.0
-150: 0.8
-135: 2.0
-120: 2.6
-105: 2.0
-90: 0.8
-75: 0.1
-60: 0.4
-45: 1.4
-30: 2.9
-15: 4.4
0: 5.2
15: 4.7
30: 3.4
45: 1.9
60: 0.7
75: 0.3
90: 0.7
105: 1.9
120: 3.0
135: 3.0
150: 2.1
165: 0.9
180: 0.0

CC(=O)c1ccc(C)cc1

C1-C2-C4-C5 angle (degrees): relative energy (kcal/mol)
-165: 0.3
-150: 1.1
-135: 2.3
-120: 3.8
-105: 5.2
-90: 5.9
-75: 5.2
-60: 3.7
-45: 2.2
-30: 1.0
-15: 0.3
0: 0.0
15: 0.3
30: 1.0
45: 2.2
60: 3.7
75: 5.2
90: 5.9
105: 5.2
120: 3.8
135: 2.3
150: 1.1
165: 0.3
180: 0.0

N#Cc1ccc(-c2ccc[nH]2)cc1

C5-C6-C7-C8 angle (degrees): relative energy (kcal/mol)
-165: 0.0
-150: 0.0
-135: 0.6
-120: 1.7
-105: 3.0
-90: 3.6
-75: 3.0
-60: 1.8
-45: 0.7
-30: 0.0
-15: 0.0
0: 0.2
15: 0.0
30: 0.0
45: 0.7
60: 1.8
75: 3.0
90: 3.6
105: 3.0
120: 1.7
135: 0.6
150: 0.0
165: 0.0
180: 0.2